## Conformers, calculated (gas phase, atoms numbered as in the SMILES, hydrogens last, ±0.1 kcal/mol)

### OB(O)N1C[C@@H](Cl)[C@@H](F)[C@H]2OCC[C@@H]21

conformer,shape,energy above the lowest (kcal/mol)
1,H15-O1-B2-O3 179°; O1-B2-O3-H16 0°; O1-B2-N4-C5 7°; B2 on N4 equatorial; Cl7 on C6 equatorial; F9 on C8 axial; O11 on C10 equatorial; C13 on C14 equatorial,0.00
2,H15-O1-B2-O3 1°; O1-B2-O3-H16 1°; O1-B2-N4-C5 7°; B2 on N4 equatorial; Cl7 on C6 equatorial; F9 on C8 axial; O11 on C10 equatorial; C13 on C14 equatorial,0.54
3,H15-O1-B2-O3 2°; O1-B2-O3-H16 -177°; O1-B2-N4-C5 12°,6.96
4,H15-O1-B2-O3 1°; O1-B2-O3-H16 3°; O1-B2-N4-C5 -169°,7.85

### OB(O)N1C[C@@H](Cl)[C@@H](F)[C@H]2OCC[C@H]21

conformer,shape,energy above the lowest (kcal/mol)
1,H15-O1-B2-O3 2°; O1-B2-O3-H16 -175°; O1-B2-N4-C5 5°,0.00
2,H15-O1-B2-O3 -1°; O1-B2-O3-H16 5°; O1-B2-N4-C5 180°; B2 on N4 equatorial; Cl7 on C6 axial; F9 on C8 equatorial; O11 on C10 axial; C13 on C14 equatorial,2.43
3,H15-O1-B2-O3 1°; O1-B2-O3-H16 -4°; O1-B2-N4-C5 -8°,2.57